Geometry, calculated (isolated molecules, Å, at the energy minimum)

31
C12H15NO2S
H -0.0459 -1.4570 -0.4661
H 0.1005 -3.6054 2.9461
H -1.5148 0.8909 -0.6743
H 4.5363 0.2339 -0.7774
H -4.3211 -2.4668 -1.5955
H 5.4634 2.5543 -1.5842
C -4.0116 -1.7714 -0.8217
C 4.4904 2.3548 -1.1693
C 3.9812 1.1585 -0.7470
C 2.6555 1.2734 -0.2561
C 0.1091 -1.9851 1.6140
O -0.2490 0.1619 0.7927
H -1.1592 2.9730 0.4757
H 0.8781 4.1415 0.3836
C -0.5031 -1.1972 0.4937
O -1.8906 -1.6410 -1.9172
N -1.9063 -1.4663 0.3441
C 0.8792 3.0991 0.0868
C -0.4108 -3.0862 2.1494
H -4.3716 -2.1108 0.1474
C -0.4916 1.0275 -0.3189
C -0.2885 2.4401 0.1167
H -2.4772 -1.4065 1.1693
H 1.0519 -1.5905 1.9701
S 3.3632 3.6221 -0.9674
H -4.4570 -0.8017 -1.0400
H 0.1880 0.7675 -1.1361
H -1.3456 -3.5022 1.7999
C 2.1697 2.5582 -0.3184
H 2.0882 0.4608 0.1706
C -2.5107 -1.6294 -0.8708
SMILES: C=C[C@@H](NC(C)=O)OC/C=C\c1cccs1

30
C13H13N3O
C -4.7084 -2.0529 1.6089
N -3.2470 -0.3708 0.7703
C 1.2285 0.0001 2.2151
N -0.0438 -0.6740 2.2673
C 1.6362 0.6958 -0.0233
O 1.3614 1.0424 1.2738
C -0.9907 -0.2565 1.5302
H 1.3322 -1.4370 0.1229
C 1.8990 -0.8234 -1.8553
C 2.2172 0.2291 -2.6972
H -1.8041 -2.4196 3.0021
C 2.5761 2.6854 -3.1203
H 1.7665 2.8595 -3.8295
H -5.2127 -0.5361 0.1648
C 2.2455 1.5387 -2.2072
C 1.9542 1.7589 -0.8686
C -2.3136 -0.9032 1.5630
H 2.7347 3.6034 -2.5585
C -2.5823 -2.0107 2.3736
H 1.9743 2.7574 -0.4530
C -4.4450 -0.9546 0.8015
H -0.8978 0.5842 0.8430
C 1.6006 -0.6048 -0.5103
H 1.8724 -1.8330 -2.2407
H 2.0009 -0.7541 2.0551
N -3.7778 -2.5919 2.4022
H 3.4768 2.4763 -3.6960
H 2.4435 0.0416 -3.7381
H -5.6872 -2.5126 1.6174
H 1.3905 0.4624 3.1869
SMILES: Cc1cccc(OC/N=C/c2cnccn2)c1

32
C9H17F3N2S
H 2.1588 1.3774 1.1382
C -1.0341 -0.3109 -1.2245
H -3.3922 -1.9480 0.5038
N -1.7417 -1.4325 -0.6119
C -0.8820 0.4174 1.1876
C 2.1397 -0.0038 -1.2844
H 0.7958 2.4106 -0.1657
S -2.7227 0.3112 1.1017
H -0.5579 -0.4706 1.7206
H 0.5183 -2.0483 0.9672
H 0.7545 -2.2472 -0.7632
C 0.0030 1.8655 -0.6714
H 3.0474 -0.5995 -1.1834
H 2.1487 -2.1652 0.3072
C -2.9629 -1.0930 -0.0111
H -1.7390 0.3942 -1.6689
F -3.9428 -0.7094 -0.9473
H -1.8567 -2.2110 -1.2433
C 1.1504 -1.7639 0.1284
C 1.2667 -0.2449 -0.0442
C -0.1575 0.4237 -0.1881
F -1.1534 2.5709 -0.5021
H -1.0730 2.3833 1.6967
N -0.5548 1.5697 2.0027
F 0.2524 1.9007 -2.0105
H 2.4388 1.0379 -1.3853
H -0.4132 -0.6938 -2.0295
H 1.5757 0.0380 2.1088
H -0.8028 1.3945 2.9668
C 2.0459 0.2955 1.1623
H 1.6478 -0.3008 -2.2091
H 3.0426 -0.1477 1.1518
SMILES: CC(C)(C)[C@@]1(C(F)F)CN[C@H](F)S[C@@H]1N

32
C9H17F3N2S
C 0.6205 -0.1811 -1.4253
H -2.6768 0.4295 1.9076
H -0.7671 2.1851 0.4140
H -0.9936 0.6016 2.3901
C 1.2142 -0.0741 1.0362
H 1.1965 -2.4230 0.0173
C -1.4240 1.5294 -0.1460
C 2.8947 0.5192 -1.0930
H 1.8167 1.4615 2.1844
N 1.1131 1.2950 1.4769
F 3.4686 -0.2609 -2.1089
C 0.1704 -2.0619 0.0600
H 1.1258 -0.7123 1.9170
F -0.3938 -2.5638 1.1920
C -2.3861 -0.7111 -0.4688
C -1.3059 0.0640 0.3013
H -1.2347 1.6607 -1.2110
H 1.0753 -1.0590 -1.8883
H 1.5696 1.4618 -2.2547
H -3.3358 -0.1935 -0.3328
C 0.1300 -0.5258 0.0054
H -2.5030 -1.7275 -0.1021
F -0.4935 -2.6251 -0.9874
H -1.7023 -1.0102 2.1673
N 1.5796 0.9241 -1.3998
H 1.3108 1.9083 0.6970
H 3.5500 1.3808 -0.9972
H -2.4495 1.8522 0.0370
H -2.1847 -0.7582 -1.5389
C -1.6774 0.0079 1.7901
S 2.9111 -0.4952 0.4123
H -0.2189 0.1016 -2.0519
SMILES: CC(C)(C)[C@@]1(C(F)F)CN[C@H](F)S[C@H]1N

21
C6H10N2OS2
C -0.3793 -0.0080 -0.6377
C -0.2284 0.0625 0.8693
N -1.2996 -0.1326 1.6138
C 0.7048 0.3860 2.9459
H 0.5585 1.9367 -0.9072
S -0.9365 0.0473 3.2010
S 2.5753 0.7341 0.9768
H -1.7550 -0.7131 -2.1202
O 0.8161 -2.0522 -0.7294
H -0.3666 1.3669 -2.3074
C -1.6717 -0.7108 -1.0318
H 1.6161 -2.0889 -0.1966
C 0.9688 0.3717 1.6003
C -0.3402 1.4063 -1.2171
N 0.8016 -0.6968 -1.1922
H 2.3049 0.2801 -0.2619
H -1.6744 -1.7362 -0.6720
H -1.2120 1.9607 -0.8756
H 1.3987 0.5744 3.7489
H 0.6528 -0.7903 -2.1926
H -2.5338 -0.1977 -0.6144
SMILES: CC(C)(NO)c1nscc1S